## Bond strengths, calculated (isolated molecules, 298.15 K, machine-learned potential, ±0.5 kcal/mol)

### Oc1cccc(C=CCF)c1

bond: radicals formed; bond dissociation enthalpy (kcal/mol)
- C-O: [OH] (hydroxyl radical) + FCC=Cc1c[c]ccc1; 111.5
- C-C: Oc1c[c]ccc1 + [CH]=CCF; 117.1
- C-C: [CH]=Cc1cccc(O)c1 + [CH2]F; 102.1
- C-F: [CH2]C=Cc1cccc(O)c1 + [F] (fluorine atom); 92.7
- O-H: [O]c1cccc(C=CCF)c1 + [H] (hydrogen atom); 87.9
- C-H: Oc1[c]ccc(C=CCF)c1 + [H] (hydrogen atom); 113.6
- C-H: Oc1c[c]cc(C=CCF)c1 + [H] (hydrogen atom); 112.8
- C-H: Oc1cc[c]c(C=CCF)c1 + [H] (hydrogen atom); 113.4
- C-H: Oc1cccc([C]=CCF)c1 + [H] (hydrogen atom); 104.4
- C-H: Oc1cccc(C=[C]CF)c1 + [H] (hydrogen atom); 109.9
- C-H: Oc1cccc(C=C[CH]F)c1 + [H] (hydrogen atom); 79.8
- C-H: Oc1[c]c(C=CCF)ccc1 + [H] (hydrogen atom); 113.0

### CN(Cc1ccccc1)C(=O)CS

- C-N: [CH3] (methyl radical) + O=C(CS)[N]Cc1ccccc1; 89.0
- C-N: C[N]C(=O)CS + [CH2]c1ccccc1 (benzyl radical); 78.0
- C-C: [CH2]N(C)C(=O)CS + [c]1ccccc1 (phenyl radical); 95.7
- C-N: C[N]Cc1ccccc1 + O=[C]CS; 91.9
- C-C: CN([C]=O)Cc1ccccc1 + [CH2]S; 78.5
- C-S: [CH2]C(=O)N(C)Cc1ccccc1 + [SH] (sulfanyl radical); 70.9
- C-H: [CH2]N(Cc1ccccc1)C(=O)CS + [H] (hydrogen atom); 93.0
- C-H: CN([CH]c1ccccc1)C(=O)CS + [H] (hydrogen atom); 84.8
- C-H: CN(Cc1[c]cccc1)C(=O)CS + [H] (hydrogen atom); 112.5
- C-H: CN(Cc1c[c]ccc1)C(=O)CS + [H] (hydrogen atom); 112.5
- C-H: CN(Cc1cc[c]cc1)C(=O)CS + [H] (hydrogen atom); 112.8
- C-H: CN(Cc1ccccc1)C(=O)[CH]S + [H] (hydrogen atom); 84.6
- S-H: CN(Cc1ccccc1)C(=O)C[S] + [H] (hydrogen atom); 87.5